Geometry of C#Cc1c(C=C)ncc(C#C[C@@H]2CO[C@@H]3NNC[C@H]3C2)c1CCO, C19H21N3O2, calculated (isolated molecules, Å, at the energy minimum)

Rotational constants (GHz): 0.625, 0.092, 0.085

45
C#Cc1c(C=C)ncc(C#C[C@@H]2CO[C@@H]3NNC[C@H]3C2)c1CCO
C -0.828 -3.506 5.014
H 1.226 -1.412 -0.050
H 1.800 4.203 -3.145
H 0.794 0.848 1.651
H 0.508 2.316 -5.706
H -3.060 -1.149 1.967
C 1.496 -1.580 0.992
C -1.240 0.209 -0.722
H -1.643 2.998 -3.898
C -0.248 2.262 -1.714
C 0.310 -2.548 3.004
H 0.130 -3.916 5.303
H -1.626 -0.555 -3.251
H -1.834 -4.271 6.694
H -0.768 3.117 -1.279
H 2.514 -0.496 2.557
H -2.262 1.490 -2.007
H -2.864 -3.294 5.495
O 1.660 0.860 1.235
C -0.940 0.282 -3.156
C 0.311 2.605 -3.086
C 2.616 -3.548 3.806
C -0.749 2.409 -4.153
N -0.174 2.981 -5.357
C -0.984 -1.292 1.429
N -2.042 -2.239 3.375
C 0.759 4.020 -3.405
H 0.138 4.746 -2.875
C 0.258 -1.815 1.806
C 1.556 -3.096 3.443
O -1.097 1.063 -4.339
C -0.860 -2.742 3.762
H 2.133 -2.463 1.051
H 3.544 -3.948 4.131
C -1.905 -3.702 5.779
N 0.573 4.129 -4.885
H 3.246 -0.335 0.959
H -0.005 4.931 -5.089
H 1.124 1.916 -3.333
C 2.298 -0.379 1.491
C -2.093 -1.543 2.253
C -1.140 -0.502 0.251
H 0.543 1.972 -1.023
C -1.254 1.087 -1.885
H 0.078 -0.114 -3.090